Computed positions (Å), a molecule relaxed and distorted. Atoms in the order of the SMILES, hydrogens last

# CC#C[C@H]1C[C@@H]1/C=C\C#N

Relaxed:
C1: at (2.60, -0.36, -2.97)
C2: at (1.70, -0.63, -1.85)
C3: at (0.95, -0.85, -0.93)
C4: at (0.07, -1.08, 0.18)
C5: at (0.54, -0.79, 1.58)
C6: at (-0.48, 0.12, 0.94)
C7: at (-1.87, 0.06, 1.40)
C8: at (-2.71, 1.11, 1.45)
C9: at (-2.32, 2.42, 1.05)
N10: at (-2.00, 3.49, 0.73)
H11: at (3.63, -0.30, -2.63)
H12: at (2.34, 0.57, -3.46)
H13: at (2.54, -1.16, -3.71)
H14: at (-0.62, -1.91, 0.07)
H15: at (0.19, -1.45, 2.36)
H16: at (1.54, -0.41, 1.69)
H17: at (-0.12, 1.08, 0.60)
H18: at (-2.24, -0.90, 1.72)
H19: at (-3.73, 0.99, 1.79)

0.36 eV higher:
C1: at (2.60, -0.36, -2.97)
C2: at (1.70, -0.63, -1.85)
C3: at (0.95, -0.85, -0.93)
C4: at (0.07, -1.08, 0.18)
C5: at (0.54, -0.79, 1.58)
C6: at (-0.48, 0.12, 0.94)
C7: at (-1.87, 0.06, 1.40)
C8: at (-2.61, 1.12, 1.41)
C9: at (-2.32, 2.42, 1.05)
N10: at (-2.00, 3.49, 0.73)
H11: at (3.63, -0.30, -2.63)
H12: at (2.34, 0.57, -3.46)
H13: at (2.54, -1.16, -3.71)
H14: at (-0.62, -1.91, 0.07)
H15: at (0.19, -1.45, 2.36)
H16: at (1.54, -0.41, 1.69)
H17: at (-0.12, 1.08, 0.60)
H18: at (-2.24, -0.90, 1.72)
H19: at (-3.73, 0.99, 1.79)